**Bond strengths, calculated (gas phase, 298.15 K, ±2 kJ/mol)**

CS(=O)(=O)c1cccc(C=CCBr)c1

bond,radicals formed,bond dissociation enthalpy (kJ/mol)
C-S,[CH3] (methyl radical) + O=[S](=O)c1cccc(C=CCBr)c1,301.1
C-S,C[S](=O)=O + BrCC=Cc1c[c]ccc1,347.0
C-C,CS(=O)(=O)c1c[c]ccc1 + [CH]=CCBr,493.4
C-C,[CH]=Cc1cccc(S(C)(=O)=O)c1 + [CH2]Br,423.1
C-Br,[CH2]C=Cc1cccc(S(C)(=O)=O)c1 + [Br] (bromine atom),216.7
C-H,[CH2]S(=O)(=O)c1cccc(C=CCBr)c1 + [H] (hydrogen atom),436.6
C-H,CS(=O)(=O)c1[c]ccc(C=CCBr)c1 + [H] (hydrogen atom),480.6
C-H,CS(=O)(=O)c1c[c]cc(C=CCBr)c1 + [H] (hydrogen atom),473.9
C-H,CS(=O)(=O)c1cc[c]c(C=CCBr)c1 + [H] (hydrogen atom),470.9
C-H,CS(=O)(=O)c1cccc([C]=CCBr)c1 + [H] (hydrogen atom),439.2
C-H,CS(=O)(=O)c1cccc(C=[C]CBr)c1 + [H] (hydrogen atom),460.5
C-H,CS(=O)(=O)c1cccc(C=C[CH]Br)c1 + [H] (hydrogen atom),344.8
C-H,CS(=O)(=O)c1[c]c(C=CCBr)ccc1 + [H] (hydrogen atom),476.1

CS(=O)(=O)c1cccc(C=CCC=O)c1

bond,radicals formed,bond dissociation enthalpy (kJ/mol)
C-S,[CH3] (methyl radical) + O=CCC=Cc1cccc([S](=O)=O)c1,300.5
C-S,C[S](=O)=O + O=CCC=Cc1c[c]ccc1,347.6
C-C,CS(=O)(=O)c1c[c]ccc1 + [CH]=CCC=O,491.0
C-C,[CH]=Cc1cccc(S(C)(=O)=O)c1 + [CH2]C=O,392.2
C-C,[CH2]C=Cc1cccc(S(C)(=O)=O)c1 + [CH]=O (formyl radical),267.6
C-H,[CH2]S(=O)(=O)c1cccc(C=CCC=O)c1 + [H] (hydrogen atom),436.5
C-H,CS(=O)(=O)c1[c]ccc(C=CCC=O)c1 + [H] (hydrogen atom),480.4
C-H,CS(=O)(=O)c1c[c]cc(C=CCC=O)c1 + [H] (hydrogen atom),473.3
C-H,CS(=O)(=O)c1cc[c]c(C=CCC=O)c1 + [H] (hydrogen atom),470.7
C-H,CS(=O)(=O)c1cccc([C]=CCC=O)c1 + [H] (hydrogen atom),436.9
C-H,CS(=O)(=O)c1cccc(C=[C]CC=O)c1 + [H] (hydrogen atom),458.1
C-H,CS(=O)(=O)c1cccc(C=C[CH]C=O)c1 + [H] (hydrogen atom),319.7
C-H,CS(=O)(=O)c1cccc(C=CC[C]=O)c1 + [H] (hydrogen atom),373.0
C-H,CS(=O)(=O)c1[c]c(C=CCC=O)ccc1 + [H] (hydrogen atom),470.5